Enthalpies of isomers (computed, isolated molecules, 298.15 K):

C8H16O2S2 (±0.01 eV)

isomer	relative enthalpy (eV)
CS[C@H]1CCCC[C@H]1S(C)(=O)=O	0.000
CS[C@H]1CCCC[C@@H]1S(C)(=O)=O	0.026

C4H11ClSi (±0.013 eV)

isomer	relative enthalpy (eV)
CC(C)C[SiH2]Cl	0.000
C[Si](C)(C)CCl	0.364
CCC[C@H]([SiH3])Cl	1.680

C8H11N7O5 (±0.013 eV)

isomer	relative enthalpy (eV)
C=C[C@]1([C@@](O)(C=O)n2nnc([N+](=O)[O-])n2)CN[C@@H](N)O1	0.000
C=C[C@]1([C@](O)(C=O)n2nnc([N+](=O)[O-])n2)CN[C@@H](N)O1	0.111
C=C[C@]1([C@@](O)(C=O)n2nnc([N+](=O)[O-])n2)CN[C@H](N)O1	0.140
C=C[C@]1([C@](O)(C=O)n2nnc([N+](=O)[O-])n2)CN[C@H](N)O1	0.173

C15H17FN4O3S (±0.04 eV)

isomer	relative enthalpy (eV)
CC[C@](C)(CS(=O)(=O)Nc1nccc2[nH]c(F)nc12)c1ccco1	0.000
CC[C@]1(/N=C/c2csnc2COc2c[nH]cn2)[C@@H]2O[C@@H]2O[C@]1(C)F	1.608

C14H30N3O3PS2 (±0.04 eV)

isomer	relative enthalpy (eV)
CC[P@](C)N1[C@H](C(C)(C)SC)O[C@@](N)(C(=O)O)[C@@]1(SC)N(C)C	0.000
CS[C@]1(CO)C[C@@](CN2CCNC2)(P(C)C)CC[C@H]1S(N)(=O)=O	0.406

C6H8N8O3 (±0.012 eV)

isomer	relative enthalpy (eV)
C[C@H](/C(=N/O)n1nnc(NO)n1)c1cnno1	0.000
C[C@H](/C(=N\O)n1nnc(NO)n1)c1cnno1	0.046

C6H8F3N (±0.009 eV)

isomer	relative enthalpy (eV)
FC(F)(F)C/N=C/C1CC1	0.000
FC(F)(F)C/N=C\C1CC1	0.112

C6H11NO2 (±0.008 eV)

isomer	relative enthalpy (eV)
COCC/N=C/C(C)=O	0.000
COCC/N=C\C(C)=O	0.256